# Bond lengths and angles (calculated, isolated molecules, atoms numbered as in the SMILES, hydrogens last)

## c1ncc2c(n1)NCN2

| bond | length (Å) |
| --- | --- |
| C1:N2 | 1.320 |
| N2:C3 | 1.356 |
| C3:C4 | 1.366 |
| C4:C5 | 1.403 |
| C5:N6 | 1.315 |
| C5-N7 | 1.376 |
| N7-C8 | 1.470 |
| C8-N9 | 1.471 |
| N6:C1 | 1.352 |
| N9-C4 | 1.419 |

| angle | value (degrees) |
| --- | --- |
| N2-C1-N6 | 128.1 |
| C1-N2-C3 | 117.1 |
| N2-C3-C4 | 120.0 |
| C3-C4-C5 | 117.2 |
| C3-C4-N9 | 132.9 |
| C5-C4-N9 | 109.8 |
| C4-C5-N6 | 124.4 |
| C4-C5-N7 | 108.9 |
| N6-C5-N7 | 126.7 |
| C5-N6-C1 | 113.1 |
| C5-N7-C8 | 106.6 |
| N7-C8-N9 | 104.9 |
| C8-N9-C4 | 104.6 |

## c1ncc2c(n1)O[C@@H]1CCCC[C@@H]1CC2

| bond | length (Å) |
| --- | --- |
| C1:N2 | 1.328 |
| N2:C3 | 1.338 |
| C3:C4 | 1.385 |
| C4:C5 | 1.400 |
| C5:N6 | 1.324 |
| C5-O7 | 1.352 |
| O7-C8 | 1.443 |
| C8-C9 | 1.520 |
| C9-C10 | 1.527 |
| C10-C11 | 1.525 |
| C11-C12 | 1.527 |
| C12-C13 | 1.535 |
| C13-C14 | 1.527 |
| C14-C15 | 1.528 |
| N6:C1 | 1.335 |
| C13-C8 | 1.528 |
| C15-C4 | 1.497 |

| angle | value (degrees) |
| --- | --- |
| N2-C1-N6 | 127.1 |
| C1-N2-C3 | 115.1 |
| N2-C3-C4 | 123.8 |
| C3-C4-C5 | 115.0 |
| C3-C4-C15 | 122.4 |
| C5-C4-C15 | 122.6 |
| C4-C5-N6 | 122.7 |
| C4-C5-O7 | 121.2 |
| N6-C5-O7 | 116.0 |
| C5-N6-C1 | 116.3 |
| C5-O7-C8 | 117.8 |
| O7-C8-C9 | 112.0 |
| O7-C8-C13 | 113.9 |
| C9-C8-C13 | 113.0 |

## c1ncc2c(n1)SCC2

| bond | length (Å) |
| --- | --- |
| C1:N2 | 1.327 |
| N2:C3 | 1.344 |
| C3:C4 | 1.378 |
| C4:C5 | 1.399 |
| C5:N6 | 1.323 |
| C5-S7 | 1.751 |
| S7-C8 | 1.826 |
| C8-C9 | 1.533 |
| N6:C1 | 1.341 |
| C9-C4 | 1.499 |

| angle | value (degrees) |
| --- | --- |
| N2-C1-N6 | 127.6 |
| C1-N2-C3 | 116.2 |
| N2-C3-C4 | 122.0 |
| C3-C4-C5 | 115.8 |
| C3-C4-C9 | 130.4 |
| C5-C4-C9 | 113.7 |
| C4-C5-N6 | 123.9 |
| C4-C5-S7 | 113.3 |
| N6-C5-S7 | 122.8 |
| C5-N6-C1 | 114.4 |
| C5-S7-C8 | 90.8 |
| S7-C8-C9 | 107.0 |
| C8-C9-C4 | 105.8 |

## c1ncc2c(n1)SCN[C@@H](NC[C@@]13CCCCC[C@@H]1CCNC3)C2

| bond | length (Å) |
| --- | --- |
| C1:N2 | 1.331 |
| N2:C3 | 1.335 |
| C3:C4 | 1.390 |
| C4:C5 | 1.400 |
| C5:N6 | 1.334 |
| C5-S7 | 1.765 |
| S7-C8 | 1.845 |
| C8-N9 | 1.430 |
| N9-C10 | 1.458 |
| C10-N11 | 1.434 |
| N11-C12 | 1.451 |
| C12-C13 | 1.537 |
| C13-C14 | 1.538 |
| C14-C15 | 1.531 |
| C15-C16 | 1.525 |
| C16-C17 | 1.523 |
| C17-C18 | 1.528 |
| C18-C19 | 1.534 |
| C19-C20 | 1.528 |
| C20-C21 | 1.525 |
| C21-N22 | 1.476 |
| N22-C23 | 1.463 |
| C10-C24 | 1.539 |
| N6:C1 | 1.332 |
| C19-C13 | 1.556 |
| C24-C4 | 1.500 |
| C23-C13 | 1.540 |

| angle | value (degrees) |
| --- | --- |
| N2-C1-N6 | 127.0 |
| C1-N2-C3 | 115.1 |
| N2-C3-C4 | 123.9 |
| C3-C4-C5 | 115.1 |
| C3-C4-C24 | 121.0 |
| C5-C4-C24 | 123.9 |
| C4-C5-N6 | 122.1 |
| C4-C5-S7 | 121.8 |
| N6-C5-S7 | 116.1 |
| C5-N6-C1 | 116.6 |
| C5-S7-C8 | 100.7 |
| S7-C8-N9 | 119.5 |
| C8-N9-C10 | 116.6 |
| N9-C10-N11 | 109.0 |

## c1ncc2c3c(ccc2n1)CCCCCC3

| bond | length (Å) |
| --- | --- |
| C1:N2 | 1.359 |
| N2:C3 | 1.314 |
| C3:C4 | 1.416 |
| C4:C5 | 1.426 |
| C5:C6 | 1.382 |
| C6:C7 | 1.420 |
| C7:C8 | 1.368 |
| C8:C9 | 1.411 |
| C9:N10 | 1.363 |
| C6-C11 | 1.508 |
| C11-C12 | 1.534 |
| C12-C13 | 1.530 |
| C13-C14 | 1.536 |
| C14-C15 | 1.526 |
| C15-C16 | 1.533 |
| N10:C1 | 1.309 |
| C9:C4 | 1.413 |
| C16-C5 | 1.503 |

| angle | value (degrees) |
| --- | --- |
| N2-C1-N10 | 127.5 |
| C1-N2-C3 | 115.9 |
| N2-C3-C4 | 123.4 |
| C3-C4-C5 | 123.9 |
| C3-C4-C9 | 115.2 |
| C5-C4-C9 | 121.0 |
| C4-C5-C6 | 118.7 |
| C4-C5-C16 | 120.1 |
| C6-C5-C16 | 121.1 |
| C5-C6-C7 | 119.5 |
| C5-C6-C11 | 123.0 |
| C7-C6-C11 | 117.5 |
| C6-C7-C8 | 122.5 |
| C7-C8-C9 | 119.1 |

## c1ncc2c3c(ccc2n1)CCNCC3

| bond | length (Å) |
| --- | --- |
| C1:N2 | 1.359 |
| N2:C3 | 1.313 |
| C3:C4 | 1.418 |
| C4:C5 | 1.427 |
| C5:C6 | 1.383 |
| C6:C7 | 1.416 |
| C7:C8 | 1.369 |
| C8:C9 | 1.409 |
| C9:N10 | 1.364 |
| C6-C11 | 1.507 |
| C11-C12 | 1.529 |
| C12-N13 | 1.456 |
| N13-C14 | 1.456 |
| C14-C15 | 1.531 |
| N10:C1 | 1.307 |
| C9:C4 | 1.416 |
| C15-C5 | 1.507 |

| angle | value (degrees) |
| --- | --- |
| N2-C1-N10 | 127.3 |
| C1-N2-C3 | 116.0 |
| N2-C3-C4 | 123.6 |
| C3-C4-C5 | 124.7 |
| C3-C4-C9 | 114.7 |
| C5-C4-C9 | 120.5 |
| C4-C5-C6 | 118.6 |
| C4-C5-C15 | 121.6 |
| C6-C5-C15 | 119.8 |
| C5-C6-C7 | 120.0 |
| C5-C6-C11 | 121.4 |
| C7-C6-C11 | 118.6 |
| C6-C7-C8 | 122.2 |
| C7-C8-C9 | 119.2 |